Vibrations, computed (isolated molecules, harmonic)

**O=[N+]([O-])[C@@]12Cc3nnncc3C[C@H]1NCS2, C8H9N5O2S**

Vibrational wavenumbers, cm⁻¹: 36, 66, 95, 132, 189, 210, 240, 254, 280, 329, 357, 362, 403, 412, 486, 503, 520, 557, 604, 635, 667, 685, 734, 768, 771, 800, 865, 867, 906, 924, 957, 963, 974, 989, 1042, 1084, 1097, 1128, 1163, 1180, 1204, 1211, 1234, 1248, 1260, 1282, 1304, 1338, 1351, 1361, 1381, 1406, 1421, 1463, 1492, 1506, 1522, 1580, 1598, 1608, 3025, 3040, 3072, 3090, 3102, 3143, 3164, 3177, 3519
Zero-point energy: 5.042 eV
Entropy at 298.15 K (vibrations below 60 cm^-1 counted as 60): 464.9 J/(mol K)
Rotational constants (GHz): 1.059, 0.361, 0.347

**O=[N+]([O-])[C@@]12OCN[C@@H]1CCC[C@@H]2F, C7H11FN2O3**

Vibrational wavenumbers, cm⁻¹: 53, 92, 153, 176, 201, 232, 278, 334, 357, 363, 376, 444, 480, 483, 556, 642, 711, 725, 767, 816, 843, 870, 902, 933, 946, 964, 988, 1008, 1026, 1085, 1101, 1112, 1144, 1159, 1184, 1210, 1226, 1274, 1282, 1305, 1335, 1346, 1352, 1370, 1385, 1387, 1392, 1407, 1420, 1481, 1496, 1504, 1513, 1534, 1609, 3034, 3055, 3068, 3070, 3081, 3102, 3112, 3121, 3136, 3169, 3505
Zero-point energy: 5.318 eV
Entropy at 298.15 K (vibrations below 60 cm^-1 counted as 60): 423.7 J/(mol K)
Rotational constants (GHz): 1.021, 0.957, 0.736

**O=[N+]([O-])[C@@H]1[C@@H]2CCCCN[C@@H]2CC[C@H]1Cl, C10H17ClN2O2**

Vibrational wavenumbers, cm⁻¹: 53, 72, 101, 115, 159, 175, 216, 232, 253, 272, 303, 324, 353, 372, 392, 425, 499, 512, 525, 573, 613, 691, 722, 759, 789, 823, 832, 857, 859, 897, 928, 956, 965, 976, 995, 1036, 1043, 1074, 1107, 1117, 1132, 1134, 1166, 1173, 1204, 1234, 1248, 1250, 1266, 1282, 1300, 1310, 1320, 1339, 1346, 1360, 1366, 1378, 1384, 1392, 1398, 1400, 1408, 1412, 1433, 1482, 1494, 1498, 1502, 1508, 1509, 1526, 1611, 2986, 3009, 3023, 3025, 3035, 3038, 3047, 3049, 3064, 3076, 3082, 3092, 3094, 3095, 3106, 3122, 3526
Zero-point energy: 7.514 eV
Entropy at 298.15 K (vibrations below 60 cm^-1 counted as 60): 481.4 J/(mol K)
Rotational constants (GHz): 0.883, 0.399, 0.310

**O=[N+]([O-])[C@@H]1[C@@H]2CCOC[C@@H]2SC[C@@H]1Cl, C8H12ClNO3S**

Vibrational wavenumbers, cm⁻¹: 44, 99, 118, 138, 146, 180, 186, 276, 283, 294, 329, 334, 401, 486, 496, 527, 546, 571, 624, 671, 722, 747, 803, 811, 838, 861, 887, 925, 948, 981, 992, 1032, 1052, 1063, 1098, 1117, 1163, 1191, 1209, 1232, 1246, 1257, 1281, 1291, 1308, 1320, 1335, 1339, 1346, 1371, 1377, 1389, 1402, 1422, 1427, 1459, 1484, 1496, 1510, 1612, 2974, 2979, 3015, 3022, 3030, 3032, 3083, 3107, 3119, 3121, 3124, 3146
Zero-point energy: 5.632 eV
Entropy at 298.15 K (vibrations below 60 cm^-1 counted as 60): 460.6 J/(mol K)
Rotational constants (GHz): 0.799, 0.496, 0.391

**O=[N+]([O-])[C@@H]1[C@@H]2CCOC[C@@H]2SC[C@H]1Cl, C8H12ClNO3S**

Vibrational wavenumbers, cm⁻¹: 56, 72, 111, 146, 155, 188, 198, 238, 259, 293, 303, 343, 395, 413, 471, 506, 516, 591, 624, 720, 750, 766, 782, 824, 839, 867, 883, 933, 952, 986, 1007, 1042, 1062, 1076, 1096, 1132, 1161, 1187, 1194, 1218, 1234, 1251, 1273, 1285, 1310, 1314, 1326, 1337, 1351, 1358, 1390, 1396, 1403, 1418, 1426, 1474, 1478, 1498, 1510, 1616, 2979, 2982, 3012, 3032, 3051, 3060, 3097, 3112, 3113, 3123, 3126, 3145
Zero-point energy: 5.631 eV
Entropy at 298.15 K (vibrations below 60 cm^-1 counted as 60): 466.1 J/(mol K)
Rotational constants (GHz): 0.850, 0.454, 0.336

**O=[N+]([O-])[C@@H]1[C@@H]2CCOC[C@H]2SC[C@H]1Cl, C8H12ClNO3S**

Vibrational wavenumbers, cm⁻¹: 46, 63, 96, 128, 148, 174, 208, 271, 286, 315, 337, 352, 372, 402, 425, 473, 514, 589, 666, 669, 751, 770, 788, 825, 861, 877, 922, 929, 946, 956, 994, 1024, 1062, 1110, 1118, 1130, 1154, 1175, 1205, 1217, 1236, 1243, 1288, 1297, 1299, 1314, 1334, 1347, 1359, 1378, 1387, 1392, 1403, 1412, 1423, 1457, 1480, 1503, 1512, 1607, 2982, 2987, 3027, 3039, 3074, 3078, 3087, 3090, 3116, 3120, 3127, 3139
Zero-point energy: 5.634 eV
Entropy at 298.15 K (vibrations below 60 cm^-1 counted as 60): 468.1 J/(mol K)
Rotational constants (GHz): 0.681, 0.506, 0.392